# Bond strengths, calculated (isolated molecules, 298.15 K, machine-learned potential, ±2 kJ/mol)

## CCC(=O)C(=O)CBr

bond: radicals formed; bond dissociation enthalpy (kJ/mol)
C-C: methyl radical ([CH3]) + [CH2]C(=O)C(=O)CBr; 350
C-C: ethyl radical ([CH2]C) + O=[C]C(=O)CBr; 348
C-C: CC[C]=O + O=[C]CBr; 304
C-C: CCC(=O)[C]=O + [CH2]Br; 337
C-Br: [CH2]C(=O)C(=O)CC + bromine atom ([Br]); 253
C-H: [CH2]CC(=O)C(=O)CBr + hydrogen atom ([H]); 428
C-H: C[CH]C(=O)C(=O)CBr + hydrogen atom ([H]); 375
C-H: CCC(=O)C(=O)[CH]Br + hydrogen atom ([H]); 375

## O=[N+]([O-])c1cc2cccc(F)c2[nH]1

C-F: O=[N+]([O-])c1cc2ccc[c]c2[nH]1 + fluorine atom ([F]); 526
C-H: O=[N+]([O-])c1[c]c2cccc(F)c2[nH]1 + hydrogen atom ([H]); 511
C-H: O=[N+]([O-])c1cc2[c]ccc(F)c2[nH]1 + hydrogen atom ([H]); 480
C-H: O=[N+]([O-])c1cc2c[c]cc(F)c2[nH]1 + hydrogen atom ([H]); 476
C-H: O=[N+]([O-])c1cc2cc[c]c(F)c2[nH]1 + hydrogen atom ([H]); 484
N-H: O=[N+]([O-])C1=Cc2cccc(F)c2[N]1 + hydrogen atom ([H]); 401
C-N: O=[N+][O-] + Fc1cccc2c[c][nH]c12; 329